Electron affinities of radicals (calculated, isolated molecules, 298.15 K, ±1.9 kJ/mol)

radical: anion | electron affinity (kJ/mol)
[C]#CCSSCF: [C-]#CCSSCF | 342
[NH]CNC(=O)C(N)Cl: [NH-]CNC(=O)C(N)Cl | 169
NC[N]C(=O)C(N)Cl: NC[N-]C(=O)C(N)Cl | 319
NCNC(=O)[C](N)Cl: NCNC(=O)[C-](N)Cl | 131
COC1CC([S])CO1: COC1CC([S-])CO1 | 227
C[C]1C(=O)NC(=O)C1S: C[C-]1C(=O)NC(=O)C1S | 220
CC1C(=O)[N]C(=O)C1S: CC1C(=O)[N-]C(=O)C1S | 422
CC1[C](S)C(=O)NC1=O: CC1C(=O)NC(=O)[C-]1S | 206
CC1C(=O)NC(=O)C1[S]: CC1C(=O)NC(=O)C1[S-] | 273